Computed conformers (isolated molecules, atoms numbered as in the SMILES, hydrogens last, from a machine-learned potential, ±0.1 kcal/mol)

C(=N/[C@@]12CCCC[C@@H]1CC2)/[C@@H]1CC[C@H]2CCC[C@H]2N1:

conformer  shape                                   relative energy (kcal/mol)
1          C1-N2-C3-C4 81°; N2-C1-C11-C12 -123°    0.00
2          C1-N2-C3-C4 88°; N2-C1-C11-C12 -126°    0.97
3          C1-N2-C3-C4 -79°; N2-C1-C11-C12 -112°   1.96
4          C1-N2-C3-C4 -175°; N2-C1-C11-C12 -128°  3.95

C(=N/[C@@]12CCCC[C@@H]1CC2)/[C@H]1CC[C@@H]2CCC[C@H]2N1:

conformer  shape                                                                                                                                                     relative energy (kcal/mol)
1          C1-N2-C3-C4 79°; N2-C1-C11-C12 114°; N2 on C3 axial; C10 on C3 axial; C9 on C8 axial; C1 on C11 equatorial; C15 on C14 equatorial; C17 on C18 equatorial  0.00
2          C1-N2-C3-C4 175°; N2-C1-C11-C12 123°                                                                                                                      3.80
3          C1-N2-C3-C4 -75°; N2-C1-C11-C12 119°                                                                                                                      4.50
4          C1-N2-C3-C4 75°; N2-C1-C11-C12 122°                                                                                                                       4.58
5          C1-N2-C3-C4 98°; N2-C1-C11-C12 -53°; N2 on C3 axial; C10 on C3 axial; C9 on C8 axial; C1 on C11 equatorial; C15 on C14 equatorial; C17 on C18 equatorial  6.08

C=CO[C@@H](/C=C/C(N)=O)CC:

conformer  shape                                                                                      relative energy (kcal/mol)
1          C1-C2-O3-C4 -172°; C2-O3-C4-C5 77°; O3-C4-C5-C6 6°; C5-C6-C7-N8 -180°; C6-C7-N8-H18 1°     0.00
2          C1-C2-O3-C4 0°; C2-O3-C4-C5 158°; O3-C4-C5-C6 -1°; C5-C6-C7-N8 -180°; C6-C7-N8-H18 -4°     0.15
3          C1-C2-O3-C4 -174°; C2-O3-C4-C5 77°; O3-C4-C5-C6 5°; C5-C6-C7-N8 -179°; C6-C7-N8-H18 1°     0.39
4          C1-C2-O3-C4 0°; C2-O3-C4-C5 76°; O3-C4-C5-C6 -137°; C5-C6-C7-N8 -177°; C6-C7-N8-H18 173°   0.60
5          C1-C2-O3-C4 -1°; C2-O3-C4-C5 76°; O3-C4-C5-C6 -137°; C5-C6-C7-N8 -21°; C6-C7-N8-H18 -173°  0.96

CC[C@@]12NCC[C@@]1(OC(F)(F)F)C[C@@H](S[C@@H]1CC[C@@H]1C)CN2:

conformer  shape                                                                                                                                                                                              relative energy (kcal/mol)
1          C1-C2-C3-N4 74°; C6-C7-O8-C9 49°; C7-O8-C9-F10 -84°; C13-C14-S15-C16 -168°; C14-S15-C16-C17 -93°; C2 on C3 axial; N4 on C3 equatorial; C6 on C7 equatorial; O8 on C7 axial; S15 on C14 equatorial  0.00
2          C1-C2-C3-N4 73°; C6-C7-O8-C9 82°; C7-O8-C9-F10 -38°; C13-C14-S15-C16 -81°; C14-S15-C16-C17 -74°; C2 on C3 axial; N4 on C3 equatorial; C6 on C7 equatorial; O8 on C7 axial; S15 on C14 equatorial   0.08
3          C1-C2-C3-N4 73°; C6-C7-O8-C9 50°; C7-O8-C9-F10 -83°; C13-C14-S15-C16 -68°; C14-S15-C16-C17 -154°; C2 on C3 axial; N4 on C3 equatorial; C6 on C7 equatorial; O8 on C7 axial; S15 on C14 equatorial  0.83
4          C1-C2-C3-N4 73°; C6-C7-O8-C9 49°; C7-O8-C9-F10 158°; C13-C14-S15-C16 69°; C14-S15-C16-C17 -155°; C2 on C3 axial; N4 on C3 equatorial; C6 on C7 equatorial; O8 on C7 axial; S15 on C14 equatorial   1.05
5          C1-C2-C3-N4 73°; C6-C7-O8-C9 82°; C7-O8-C9-F10 -157°; C13-C14-S15-C16 53°; C14-S15-C16-C17 -92°; C2 on C3 axial; N4 on C3 equatorial; C6 on C7 equatorial; O8 on C7 axial; S15 on C14 equatorial   1.38

CC[C@@]12NCC[C@@]1(OC(F)(F)F)C[C@@H](S[C@H]1CC[C@@H]1C)CN2:

conformer  shape                                                                                                                                                                                                relative energy (kcal/mol)
1          C1-C2-C3-N4 69°; C6-C7-O8-C9 47°; C7-O8-C9-F10 -80°; C13-C14-S15-C16 -74°; C14-S15-C16-C17 84°; C2 on C3 axial; N4 on C3 equatorial; C6 on C7 equatorial; O8 on C7 axial; S15 on C14 equatorial      0.00
2          C1-C2-C3-N4 73°; C6-C7-O8-C9 82°; C7-O8-C9-F10 -37°; C13-C14-S15-C16 -78°; C14-S15-C16-C17 81°; C2 on C3 axial; N4 on C3 equatorial; C6 on C7 equatorial; O8 on C7 axial; S15 on C14 equatorial      0.55
3          C1-C2-C3-N4 -24°; C6-C7-O8-C9 51°; C7-O8-C9-F10 -85°; C13-C14-S15-C16 -160°; C14-S15-C16-C17 67°; C2 on C3 axial; N4 on C3 equatorial; C6 on C7 equatorial; O8 on C7 axial; S15 on C14 equatorial    4.69
4          C1-C2-C3-N4 74°; C6-C7-O8-C9 48°; C7-O8-C9-F10 40°; C13-C14-S15-C16 -70°; C14-S15-C16-C17 89°; C2 on C3 axial; N4 on C3 equatorial; C6 on C7 equatorial; O8 on C7 axial; S15 on C14 equatorial       5.87
5          C1-C2-C3-N4 -150°; C6-C7-O8-C9 46°; C7-O8-C9-F10 160°; C13-C14-S15-C16 -67°; C14-S15-C16-C17 -174°; C2 on C3 axial; N4 on C3 equatorial; C6 on C7 equatorial; O8 on C7 axial; S15 on C14 equatorial  6.18

O=C=CCCO:

conformer  shape                                                  relative energy (kcal/mol)
1          C2-C3-C4-C5 111°; C3-C4-C5-O6 -63°; C4-C5-O6-H12 54°   0.00
2          C2-C3-C4-C5 121°; C3-C4-C5-O6 62°; C4-C5-O6-H12 -175°  0.86
3          C2-C3-C4-C5 104°; C3-C4-C5-O6 57°; C4-C5-O6-H12 -69°   0.88
4          C2-C3-C4-C5 126°; C3-C4-C5-O6 59°; C4-C5-O6-H12 70°    1.24
5          C2-C3-C4-C5 0°; C3-C4-C5-O6 -180°; C4-C5-O6-H12 180°   2.04